Bond strengths (calculated, gas phase, 298.15 K, ±1.8 kJ/mol)

**C=CC(=O)CC(=C)C**

bond: radicals formed | bond dissociation enthalpy (kJ/mol)
- C-H: [CH]=C(C)CC(=O)C=C + hydrogen atom, [H] | 469
- C-H: [CH]=CC(=O)CC(=C)C + hydrogen atom, [H] | 463
- C-H: C=[C]C(=O)CC(=C)C + hydrogen atom, [H] | 451
- C-C: C=[C]CC(=O)C=C + methyl radical, [CH3] | 418
- C-C: vinyl radical, [CH]=C + C=C(C)C[C]=O | 396
- C-C: [CH2]C(=O)C=C + C=[C]C | 388
- C-H: [CH2]C(=C)CC(=O)C=C + hydrogen atom, [H] | 371
- C-H: C=CC(=O)[CH]C(=C)C + hydrogen atom, [H] | 344
- C-C: C=C[C]=O + [CH2]C(=C)C | 293

**C=CC(=O)CCC**

- C-H: [CH]=CC(=O)CCC + hydrogen atom, [H] | 462
- C-H: C=[C]C(=O)CCC + hydrogen atom, [H] | 454
- C-H: [CH2]CCC(=O)C=C + hydrogen atom, [H] | 424
- C-H: C=CC(=O)C[CH]C + hydrogen atom, [H] | 414
- C-C: vinyl radical, [CH]=C + CCC[C]=O | 398
- C-H: C=CC(=O)[CH]CC + hydrogen atom, [H] | 382
- C-C: [CH2]CC(=O)C=C + methyl radical, [CH3] | 375
- C-C: C=C[C]=O + [CH2]CC | 350
- C-C: [CH2]C(=O)C=C + ethyl radical, [CH2]C | 350

**C=CC(=O)CCF**

- C-F: [CH2]CC(=O)C=C + fluorine atom, [F] | 471
- C-H: [CH]=CC(=O)CCF + hydrogen atom, [H] | 465
- C-H: C=[C]C(=O)CCF + hydrogen atom, [H] | 455
- C-H: C=CC(=O)C[CH]F + hydrogen atom, [H] | 419
- C-C: vinyl radical, [CH]=C + O=[C]CCF | 403
- C-H: C=CC(=O)[CH]CF + hydrogen atom, [H] | 390
- C-C: [CH2]C(=O)C=C + [CH2]F | 361
- C-C: C=C[C]=O + [CH2]CF | 352

**C=CC(=O)CN(C)C**

- C-H: [CH]=CC(=O)CN(C)C + hydrogen atom, [H] | 463
- C-H: C=[C]C(=O)CN(C)C + hydrogen atom, [H] | 453
- C-C: vinyl radical, [CH]=C + CN(C)C[C]=O | 392
- C-H: [CH2]N(C)CC(=O)C=C + hydrogen atom, [H] | 392
- C-N: C=CC(=O)C[N]C + methyl radical, [CH3] | 332
- C-H: C=CC(=O)[CH]N(C)C + hydrogen atom, [H] | 327
- C-C: C=C[C]=O + [CH2]N(C)C | 312
- C-N: [CH2]C(=O)C=C + C[N]C | 306

**C=CC(=O)CO**

- C-H: [CH]=CC(=O)CO + hydrogen atom, [H] | 464
- C-H: C=[C]C(=O)CO + hydrogen atom, [H] | 454
- O-H: C=CC(=O)C[O] + hydrogen atom, [H] | 454
- C-C: vinyl radical, [CH]=C + O=[C]CO | 410
- C-O: [CH2]C(=O)C=C + hydroxyl radical, [OH] | 378
- C-C: C=C[C]=O + [CH2]O | 344
- C-H: C=CC(=O)[CH]O + hydrogen atom, [H] | 333

**C=CC(=O)CSC**

- C-H: [CH]=CC(=O)CSC + hydrogen atom, [H] | 464
- C-H: C=[C]C(=O)CSC + hydrogen atom, [H] | 452
- C-C: vinyl radical, [CH]=C + CSC[C]=O | 401
- C-H: [CH2]SCC(=O)C=C + hydrogen atom, [H] | 396
- C-H: C=CC(=O)[CH]SC + hydrogen atom, [H] | 355
- C-C: C=C[C]=O + [CH2]SC | 319
- C-S: C=CC(=O)C[S] + methyl radical, [CH3] | 315
- C-S: [CH2]C(=O)C=C + C[S] | 284